# Calculated conformers (gas phase, atoms numbered as in the SMILES, hydrogens last, ±0.1 kcal/mol)

## CO[C@H]1NCN[C@H]2CCC[C@@]21C(=O)Nc1ccccc1

conformer,shape,energy above the lowest (kcal/mol)
1,C1-O2-C3-N4 68°; C10-C11-C12-O13 -29°; C11-C12-N14-C15 -179°; C12-N14-C15-C16 170°; O2 on C3 equatorial; C8 on C7 equatorial; C10 on C11 equatorial; C12 on C11 axial; hydrogen bond N14-H···N6 1.90 Å,0.00
2,C1-O2-C3-N4 67°; C10-C11-C12-O13 72°; C11-C12-N14-C15 174°; C12-N14-C15-C16 11°; O2 on C3 equatorial; C8 on C7 equatorial; C10 on C11 equatorial; C12 on C11 axial; hydrogen bond N14-H···O2 1.84 Å,2.41
3,C1-O2-C3-N4 172°; C10-C11-C12-O13 8°; C11-C12-N14-C15 -178°; C12-N14-C15-C16 177°; O2 on C3 equatorial; C8 on C7 equatorial; C10 on C11 equatorial; C12 on C11 axial; hydrogen bond N14-H···N4 1.95 Å,3.22
4,C1-O2-C3-N4 -41°; C10-C11-C12-O13 -33°; C11-C12-N14-C15 -178°; C12-N14-C15-C16 173°; O2 on C3 equatorial; C8 on C7 equatorial; C10 on C11 equatorial; C12 on C11 axial; hydrogen bond N14-H···N6 1.89 Å,3.85

## CO[C@H]1NCN[C@@H]2CCC[C@]21C(=O)Nc1ccccc1

conformer,shape,energy above the lowest (kcal/mol)
1,C1-O2-C3-N4 68°; C10-C11-C12-O13 47°; C11-C12-N14-C15 -180°; C12-N14-C15-C16 -179°; O2 on C3 axial; C8 on C7 equatorial; C10 on C11 equatorial; C12 on C11 axial; hydrogen bond N14-H···N6 1.89 Å,0.00
2,C1-O2-C3-N4 68°; C10-C11-C12-O13 48°; C11-C12-N14-C15 -177°; C12-N14-C15-C16 174°; O2 on C3 axial; C8 on C7 equatorial; C10 on C11 equatorial; C12 on C11 axial; hydrogen bond N14-H···N6 1.91 Å,1.50
3,C1-O2-C3-N4 139°; C10-C11-C12-O13 47°; C11-C12-N14-C15 -177°; C12-N14-C15-C16 172°; O2 on C3 axial; C8 on C7 equatorial; C10 on C11 equatorial; C12 on C11 axial; hydrogen bond N14-H···N6 1.92 Å,2.21
4,C1-O2-C3-N4 75°; C10-C11-C12-O13 60°; C11-C12-N14-C15 -179°; C12-N14-C15-C16 171°; hydrogen bond N14-H···N6 1.93 Å,7.44

## CO[C@H]1NCN[C@@H]2CCC[C@@]21C(=O)Nc1ccccc1

conformer,shape,energy above the lowest (kcal/mol)
1,C1-O2-C3-N4 68°; C10-C11-C12-O13 73°; C11-C12-N14-C15 178°; C12-N14-C15-C16 11°; O2 on C3 equatorial; C8 on C7 axial; C10 on C11 equatorial; C12 on C11 axial; hydrogen bond N14-H···O2 1.84 Å,0.00
2,C1-O2-C3-N4 66°; C10-C11-C12-O13 118°; C11-C12-N14-C15 -174°; C12-N14-C15-C16 177°; O2 on C3 axial; C8 on C7 equatorial; C10 on C11 axial; C12 on C11 equatorial,1.35
3,C1-O2-C3-N4 163°; C10-C11-C12-O13 -22°; C11-C12-N14-C15 178°; C12-N14-C15-C16 179°; O2 on C3 equatorial; C8 on C7 axial; C10 on C11 equatorial; C12 on C11 axial; hydrogen bond N14-H···N6 2.03 Å,1.88
4,C1-O2-C3-N4 -40°; C10-C11-C12-O13 -24°; C11-C12-N14-C15 177°; C12-N14-C15-C16 180°; O2 on C3 equatorial; C8 on C7 axial; C10 on C11 equatorial; C12 on C11 axial; hydrogen bond N14-H···N6 2.00 Å,3.53

## NC(=O)CO/C=C/[C@H]1CO1

conformer,shape,energy above the lowest (kcal/mol)
1,H11-N1-C2-O3 0°; N1-C2-C4-O5 0°; C2-C4-O5-C6 -180°; C4-O5-C6-C7 0°; C6-C7-C8-C9 -73°,0.00
2,H11-N1-C2-O3 -173°; N1-C2-C4-O5 -26°; C2-C4-O5-C6 -76°; C4-O5-C6-C7 5°; C6-C7-C8-C9 -75°,0.50
3,H11-N1-C2-O3 178°; N1-C2-C4-O5 1°; C2-C4-O5-C6 -180°; C4-O5-C6-C7 0°; C6-C7-C8-C9 36°,1.18
4,H11-N1-C2-O3 -180°; N1-C2-C4-O5 -8°; C2-C4-O5-C6 -83°; C4-O5-C6-C7 171°; C6-C7-C8-C9 -71°,1.79
5,H11-N1-C2-O3 -2°; N1-C2-C4-O5 9°; C2-C4-O5-C6 82°; C4-O5-C6-C7 -173°; C6-C7-C8-C9 -71°,1.86

## NC(=O)CO/C=C\[C@H]1CO1

conformer,shape,energy above the lowest (kcal/mol)
1,H11-N1-C2-O3 179°; N1-C2-C4-O5 10°; C2-C4-O5-C6 85°; C4-O5-C6-C7 -149°; C6-C7-C8-C9 -30°; hydrogen bond N1-H···O10 2.00 Å,0.00
2,H11-N1-C2-O3 177°; N1-C2-C4-O5 -7°; C2-C4-O5-C6 -87°; C4-O5-C6-C7 152°; C6-C7-C8-C9 -118°; hydrogen bond N1-H···O10 2.01 Å,1.12
3,H11-N1-C2-O3 -1°; N1-C2-C4-O5 -8°; C2-C4-O5-C6 -81°; C4-O5-C6-C7 166°; C6-C7-C8-C9 156°,2.09
4,H11-N1-C2-O3 0°; N1-C2-C4-O5 3°; C2-C4-O5-C6 -178°; C4-O5-C6-C7 -179°; C6-C7-C8-C9 150°,2.85

## N#C[C@H]([C@H]1NCNC[C@H]1CCO)[C@H](O)NN

conformer,shape,energy above the lowest (kcal/mol)
1,C2-C3-C4-N5 26°; C8-C9-C10-C11 -168°; C9-C10-C11-O12 -173°; C10-C11-O12-H30 -60°; C2-C3-C13-O14 67°; C3 on C4 axial; C10 on C9 equatorial,0.00
2,C2-C3-C4-N5 -66°; C8-C9-C10-C11 -77°; C9-C10-C11-O12 67°; C10-C11-O12-H30 175°; C2-C3-C13-O14 -49°; C3 on C4 axial; C10 on C9 equatorial,0.64
3,C2-C3-C4-N5 -70°; C8-C9-C10-C11 -171°; C9-C10-C11-O12 58°; C10-C11-O12-H30 66°; C2-C3-C13-O14 -52°; C3 on C4 axial; C10 on C9 equatorial,1.06
4,C2-C3-C4-N5 -66°; C8-C9-C10-C11 -173°; C9-C10-C11-O12 174°; C10-C11-O12-H30 59°; C2-C3-C13-O14 -175°; C3 on C4 axial; C10 on C9 equatorial; hydrogen bond N15-H···N5 2.11 Å,1.97
5,C2-C3-C4-N5 -40°; C8-C9-C10-C11 -60°; C9-C10-C11-O12 -175°; C10-C11-O12-H30 -176°; C2-C3-C13-O14 -157°,3.99